**Electron affinities of radicals, calculated (isolated molecules, 298.15 K, ±2 kJ/mol)**

radical	anion	electron affinity (kJ/mol)
CN([CH]S(C)(=O)=O)c1ccccn1	CN([CH-]S(C)(=O)=O)c1ccccn1	184
[CH2]S(=O)(=O)CN(C)c1ccccn1	[CH2-]S(=O)(=O)CN(C)c1ccccn1	233
[O]Cc1cncc(Br)c1	[O-]Cc1cncc(Br)c1	251
[NH]c1ccc(COS(=O)(=O)O)cc1	[NH-]c1ccc(COS(=O)(=O)O)cc1	252
[CH2]S(=O)(=O)c1ccc2ccc(OC(C)=O)nc2c1	[CH2-]S(=O)(=O)c1ccc2ccc(OC(C)=O)nc2c1	253
[CH2]C(=O)Oc1ccc2ccc(S(C)(=O)=O)cc2n1	[CH2-]C(=O)Oc1ccc2ccc(S(C)(=O)=O)cc2n1	260
Nc1ccc(COS([O])(=O)=O)cc1	Nc1ccc(COS(=O)(=O)[O-])cc1	461